# Isomers, computed (gas phase, 298.15 K)

## C6H8ClF3O2 (±0.02 eV)

isomer	ΔH relative to the lowest isomer listed (eV)
O=CC[C@H](CCCl)OC(F)(F)F	0.227
CC(=O)[C@H](Cl)CCOC(F)(F)F	0.000

## C18H26N2O2S2 (±0.04 eV)

isomer	ΔH relative to the lowest isomer listed (eV)
CN[C@H]1CCC[C@H](CSc2cccnc2C=O)O[C@@H]2CCSC[C@@H]21	1.090
CSc1ccncc1C(=O)NCO[C@H]1CCCCC[C@H]2SCC[C@@H]21	0.000
O=[N+]([O-])c1cnc(CC[C@H]2CCCC[C@H]3S[C@@H]4CCCC[C@@H]4[C@H]23)s1	2.307

## C19H31NO2S (±0.014 eV)

isomer	ΔH relative to the lowest isomer listed (eV)
C(=C/[C@H]1CCS[C@H]2C[C@H]3OCNC[C@H]3[C@@H]12)/[C@H]1CCCCCOC1	0.207
C(=C\[C@H]1CCS[C@H]2C[C@@H]3OCNC[C@H]3[C@@H]12)/[C@@H]1CCCCCOC1	0.282
C(=C/[C@H]1CCS[C@@H]2C[C@H]3OCNC[C@H]3[C@H]12)/[C@H]1CCCCCOC1	0.000
C(=C/[C@H]1CCS[C@@H]2C[C@@H]3OCNC[C@H]3[C@H]12)/[C@H]1CCCCCOC1	0.057

## C9H16S2 (±0.009 eV)

isomer	ΔH relative to the lowest isomer listed (eV)
C1CS[C@H]2CCCSC[C@@H]2C1	0.000
C1CS[C@H]2CCCSC[C@H]2C1	0.043